Tautomers, calculated (gas phase, 298.15 K, ±0.02 eV)

| tautomer A | tautomer B | ΔH (A to B) (eV) | ΔG (A to B) (eV) | B at equilibrium (%) |
| --- | --- | --- | --- | --- |
| CCC(O)(C#N)N=C(C)O | CCC(O)(C#N)NC(C)=O | -0.562 | -0.594 | >99 |
| C=C(O)NC(O)(C#N)CC | CCC(O)(C#N)NC(C)=O | -1.098 | -1.134 | >99 |